Calculated bond dissociation enthalpy by substituent (isolated molecules, 298.15 K, machine-learned potential, ±0.5 kcal/mol):

| substituent | molecule | product | bond dissociation enthalpy (kcal/mol) |
| --- | --- | --- | --- |
| ethyl | CCCC(=O)c1cccc(C(C)(C)C)c1 | CCCC(=O)c1cc[c]c(C(C)(C)C)c1 + [H] | 111.4 |
| methyl | CCC(=O)c1cccc(C(C)(C)C)c1 | CCC(=O)c1cc[c]c(C(C)(C)C)c1 + [H] | 111.5 |
| H | CC(=O)c1cccc(C(C)(C)C)c1 | CC(=O)c1cc[c]c(C(C)(C)C)c1 + [H] | 111.5 |
| acetyl | CC(=O)CC(=O)c1cccc(C(C)(C)C)c1 | CC(=O)CC(=O)c1cc[c]c(C(C)(C)C)c1 + [H] | 111.5 |
| ethynyl | C#CCC(=O)c1cccc(C(C)(C)C)c1 | C#CCC(=O)c1cc[c]c(C(C)(C)C)c1 + [H] | 111.5 |
| amino | CC(C)(C)c1cccc(C(=O)CN)c1 | CC(C)(C)c1[c]ccc(C(=O)CN)c1 + [H] | 111.5 |
| carbamoyl | CC(C)(C)c1cccc(C(=O)CC(N)=O)c1 | CC(C)(C)c1[c]ccc(C(=O)CC(N)=O)c1 + [H] | 111.5 |
| acetamido | CC(=O)NCC(=O)c1cccc(C(C)(C)C)c1 | CC(=O)NCC(=O)c1cc[c]c(C(C)(C)C)c1 + [H] | 111.5 |
| methylsulfonyl | CC(C)(C)c1cccc(C(=O)CS(C)(=O)=O)c1 | CC(C)(C)c1[c]ccc(C(=O)CS(C)(=O)=O)c1 + [H] | 111.6 |
| vinyl | C=CCC(=O)c1cccc(C(C)(C)C)c1 | C=CCC(=O)c1cc[c]c(C(C)(C)C)c1 + [H] | 111.6 |
| nitro | CC(C)(C)c1cccc(C(=O)C[N+](=O)[O-])c1 | CC(C)(C)c1[c]ccc(C(=O)C[N+](=O)[O-])c1 + [H] | 111.6 |
| carboxy | CC(C)(C)c1cccc(C(=O)CC(=O)O)c1 | CC(C)(C)c1[c]ccc(C(=O)CC(=O)O)c1 + [H] | 111.7 |

| substituent | molecule | product | bond dissociation enthalpy (kcal/mol) |
| --- | --- | --- | --- |
| dimethoxyphosphoryl | COP(=O)(CCCC1CC1)OC | COP(=O)(C[CH]CC1CC1)OC + [H] | 97.3 |
| methylsulfonyl | CS(=O)(=O)CCCC1CC1 | CS(=O)(=O)C[CH]CC1CC1 + [H] | 97.5 |
| mercapto | SCCCC1CC1 | SC[CH]CC1CC1 + [H] | 97.8 |
| methylsulfinyl | CS(=O)CCCC1CC1 | CS(=O)C[CH]CC1CC1 + [H] | 97.8 |
| benzyl | c1ccc(CCCCC2CC2)cc1 | [CH](CCc1ccccc1)CC1CC1 + [H] | 98.1 |
| tert-butyl | CC(C)(C)CCCC1CC1 | CC(C)(C)C[CH]CC1CC1 + [H] | 98.3 |
| isopropyl | CC(C)CCCC1CC1 | CC(C)C[CH]CC1CC1 + [H] | 98.5 |
| allyl | C=CCCCCC1CC1 | C=CCC[CH]CC1CC1 + [H] | 98.9 |
| cyclopropyl | C(CC1CC1)CC1CC1 | [CH](CC1CC1)CC1CC1 + [H] | 99.3 |
| 4-fluorophenyl | Fc1ccc(CCCC2CC2)cc1 | Fc1ccc(C[CH]CC2CC2)cc1 + [H] | 99.6 |
| methoxycarbonyl | COC(=O)CCCC1CC1 | COC(=O)C[CH]CC1CC1 + [H] | 99.6 |
| peroxycarboxy | O=C(CCCC1CC1)OO | O=C(C[CH]CC1CC1)OO + [H] | 99.8 |

| substituent | molecule | product | bond dissociation enthalpy (kcal/mol) |
| --- | --- | --- | --- |
| methylthio | CSc1ccccc1C=O | CSc1[c]cccc1C=O + [H] | 110.8 |
| isopropyl | CC(C)c1ccccc1C=O | CC(C)c1[c]cccc1C=O + [H] | 111.5 |
| carbamoyl | NC(=O)c1ccccc1C=O | NC(=O)c1[c]cccc1C=O + [H] | 111.7 |
| methoxy | COc1ccccc1C=O | COc1[c]cccc1C=O + [H] | 112.5 |
| ethyl | CCc1ccccc1C=O | CCc1[c]cccc1C=O + [H] | 112.7 |
| aminomethyl | NCc1ccccc1C=O | NCc1[c]cccc1C=O + [H] | 112.8 |
| methyl | Cc1ccccc1C=O | Cc1[c]cccc1C=O + [H] | 112.8 |
| hydroxymethyl | O=Cc1ccccc1CO | O=Cc1ccc[c]c1CO + [H] | 113.1 |
| phenyl | O=Cc1ccccc1-c1ccccc1 | O=Cc1ccc[c]c1-c1ccccc1 + [H] | 113.2 |
| bromo | O=Cc1ccccc1Br | O=Cc1ccc[c]c1Br + [H] | 114.2 |
| cyano | N#Cc1ccccc1C=O | N#Cc1[c]cccc1C=O + [H] | 114.8 |
| acetoxy | CC(=O)Oc1ccccc1C=O | CC(=O)Oc1[c]cccc1C=O + [H] | 115.1 |